Conformers (computed, gas phase, atoms numbered as in the SMILES, hydrogens last, ±0.4 kJ/mol):

c1cc2cc(CS[C@@H]3CCCSC3)ccc2nn1

conformer  shape                                                                       relative energy (kJ/mol)
1          C4-C5-C6-S7 109°; C5-C6-S7-C8 -60°; C6-S7-C8-C9 -145°; S7 on C8 equatorial  0.0
2          C4-C5-C6-S7 107°; C5-C6-S7-C8 -61°; C6-S7-C8-C9 -144°; S7 on C8 equatorial  0.0
3          C4-C5-C6-S7 112°; C5-C6-S7-C8 -60°; C6-S7-C8-C9 -69°; S7 on C8 equatorial   1.3
4          C4-C5-C6-S7 -109°; C5-C6-S7-C8 60°; C6-S7-C8-C9 -97°; S7 on C8 equatorial   2.1
5          C4-C5-C6-S7 71°; C5-C6-S7-C8 58°; C6-S7-C8-C9 -166°; S7 on C8 equatorial    2.4

c1cc2cc(/N=N/[C@@H]3CC[C@@H]4CCCC[C@@H]4NC3)ccc2[nH]1

conformer  shape                                                                          relative energy (kJ/mol)
1          C4-C5-N6-N7 178°; N6-N7-C8-C9 -122°; C10 on C11 axial; N17 on C16 equatorial   0.0
2          C4-C5-N6-N7 -173°; N6-N7-C8-C9 -112°; C10 on C11 axial; N17 on C16 equatorial  2.2
3          C4-C5-N6-N7 3°; N6-N7-C8-C9 -120°; C10 on C11 axial; N17 on C16 equatorial     4.3
4          C4-C5-N6-N7 2°; N6-N7-C8-C9 79°; C10 on C11 axial; N17 on C16 equatorial       10.2
5          C4-C5-N6-N7 -174°; N6-N7-C8-C9 -103°                                           13.5

c1cc2cc(NCc3cnc4onnc4c3)ncc2[nH]1

conformer  shape                                                  relative energy (kJ/mol)
1          C4-C5-N6-C7 -158°; C5-N6-C7-C8 68°; N6-C7-C8-C9 84°    0.0
2          C4-C5-N6-C7 -159°; C5-N6-C7-C8 64°; N6-C7-C8-C9 -103°  1.9
3          C4-C5-N6-C7 -170°; C5-N6-C7-C8 -79°; N6-C7-C8-C9 149°  2.0
4          C4-C5-N6-C7 170°; C5-N6-C7-C8 78°; N6-C7-C8-C9 -138°   2.1
5          C4-C5-N6-C7 -155°; C5-N6-C7-C8 72°; N6-C7-C8-C9 -90°   2.3

c1cc2cc(O[C@@H]3CCC[C@@H]4COCC[C@@H]43)ccc2nn1

conformer  shape                                 relative energy (kJ/mol)
1          C4-C5-O6-C7 1°; C5-O6-C7-C8 -158°     0.0
2          C4-C5-O6-C7 -164°; C5-O6-C7-C8 -169°  6.3
3          C4-C5-O6-C7 -4°; C5-O6-C7-C8 -78°     12.4
4          C4-C5-O6-C7 166°; C5-O6-C7-C8 -69°    19.0
5          C4-C5-O6-C7 -1°; C5-O6-C7-C8 -80°     20.6

c1cc2cc(O[C@@H]3CCC[C@@H]4COCC[C@H]43)ccc2nn1

conformer  shape                                                                                                                                              relative energy (kJ/mol)
1          C4-C5-O6-C7 -4°; C5-O6-C7-C8 -78°; O6 on C7 equatorial; C12 on C11 equatorial; C15 on C16 equatorial; C10 on C11 equatorial; C7 on C16 equatorial  0.0
2          C4-C5-O6-C7 2°; C5-O6-C7-C8 -77°                                                                                                                   20.8
3          C4-C5-O6-C7 -178°; C5-O6-C7-C8 -77°                                                                                                                28.0

c1cc2cc(O[C@@H]3CCC[C@H]4COCC[C@@H]43)ccc2nn1

conformer  shape                                relative energy (kJ/mol)
1          C4-C5-O6-C7 -2°; C5-O6-C7-C8 -79°    0.0
2          C4-C5-O6-C7 -179°; C5-O6-C7-C8 -81°  6.9